Relaxed molecules, calculated positions (nm). Atoms in the order of the SMILES, hydrogens last

atom  x (nm)   y (nm)   z (nm)
C1    0.1120   -0.1914  0.0342
P2    0.0735   -0.1041  0.1912
C3    0.2367   -0.1207  0.2738
C4    0.0823   0.0762   0.1432
C5    0.1851   0.1092   0.0341
C6    0.2047   0.2579   0.0262
O7    0.1641   0.3275   -0.0638
C8    -0.0579  0.1326   0.1111
C9    -0.1249  0.0672   -0.0068
C10   -0.2106  -0.0416  0.0120
C11   -0.2692  -0.1061  -0.0960
C12   -0.2412  -0.0596  -0.2236
N13   -0.3023  -0.1273  -0.3386
O14   -0.3733  -0.2243  -0.3161
O15   -0.2784  -0.0828  -0.4499
C16   -0.1582  0.0492   -0.2461
C17   -0.1005  0.1124   -0.1368
H18   0.1191   -0.2978  0.0566
H19   0.0314   -0.1776  -0.0377
H20   0.2061   -0.1590  -0.0103
H21   0.2523   -0.2256  0.2988
H22   0.2367   -0.0640  0.3667
H23   0.3198   -0.0876  0.2114
H24   0.1144   0.1247   0.2361
H25   0.1529   0.0723   -0.0630
H26   0.2812   0.0637   0.0591
H27   0.2566   0.3035   0.1127
H28   -0.1204  0.1194   0.1994
H29   -0.0499  0.2399   0.0925
H30   -0.2309  -0.0766  0.1123
H31   -0.3352  -0.1902  -0.0831
H32   -0.1402  0.0827   -0.3470
H33   -0.0359  0.1977   -0.1525

Bonds of each atom but hydrogen, with their lengths:
C1: P2 0.1837, H18 0.1090, H19 0.1089, H20 0.1090
P2: C1 0.1837, C3 0.1837, C4 0.1868
C3: P2 0.1837, H21 0.1090, H22 0.1088, H23 0.1091
C4: P2 0.1868, C5 0.1535, C8 0.1545, H24 0.1096
C5: C4 0.1535, C6 0.1502, H25 0.1088, H26 0.1092
C6: C5 0.1502, O7 0.1208, H27 0.1107
O7: C6 0.1208
C8: C4 0.1545, C9 0.1506, H28 0.1090, H29 0.1092
C9: C8 0.1506, C10 0.1398, C17 0.1398
C10: C9 0.1398, C11 0.1388, H30 0.1082
C11: C10 0.1388, C12 0.1387, H31 0.1077
C12: C11 0.1387, N13 0.1468, C16 0.1387
N13: C12 0.1468, O14 0.1223, O15 0.1222
O14: N13 0.1223
O15: N13 0.1222
C16: C12 0.1387, C17 0.1388, H32 0.1078
C17: C9 0.1398, C16 0.1388, H33 0.1081

Double bonds: C6=O7, N13=O14
Aromatic bonds: C9:C10, C9:C17, C10:C11, C11:C12, C12:C16, C16:C17

SMILES: CP(C)[C@@H](CC=O)Cc1ccc([N+](=O)[O-])cc1

---

atom  x (nm)   y (nm)   z (nm)
C1    -0.0109  0.0243   -0.2471
O2    -0.0516  0.0449   -0.1120
C3    -0.0028  -0.0467  -0.0201
C4    -0.0467  0.0059   0.1166
S5    0.0433   0.1456   0.1843
C6    0.0704   0.2587   0.0520
O7    0.1712   0.0983   0.2288
O8    -0.0459  0.2071   0.2784
O9    0.1351   -0.0540  -0.0367
C10   0.2052   -0.1481  0.0443
S11   -0.0744  -0.2160  -0.0479
C12   -0.2498  -0.1742  -0.0444
H13   -0.0676  0.0958   -0.3059
H14   0.0957   0.0424   -0.2587
H15   -0.0340  -0.0772  -0.2789
H16   -0.0354  -0.0700  0.1939
H17   -0.1510  0.0360   0.1114
H18   0.1196   0.3437   0.0990
H19   -0.0250  0.2878   0.0091
H20   0.1347   0.2119   -0.0218
H21   0.1807   -0.2502  0.0152
H22   0.1847   -0.1324  0.1500
H23   0.3104   -0.1291  0.0260
H24   -0.2699  -0.0909  -0.1114
H25   -0.2837  -0.1509  0.0561
H26   -0.3026  -0.2624  -0.0800

Bonds of each atom but hydrogen, with their lengths:
C1: O2 0.1426, H13 0.1086, H14 0.1087, H15 0.1088
O2: C1 0.1426, C3 0.1386
C3: O2 0.1386, C4 0.1529, O9 0.1391, S11 0.1859
C4: C3 0.1529, S5 0.1794, H16 0.1089, H17 0.1087
S5: C4 0.1794, C6 0.1762, O7 0.1434, O8 0.1435
C6: S5 0.1762, H18 0.1089, H19 0.1086, H20 0.1085
O7: S5 0.1434
O8: S5 0.1435
O9: C3 0.1391, C10 0.1426
C10: O9 0.1426, H21 0.1090, H22 0.1088, H23 0.1085
S11: C3 0.1859, C12 0.1803
C12: S11 0.1803, H24 0.1088, H25 0.1086, H26 0.1088

Double bonds: S5=O7, S5=O8

SMILES: COC(CS(C)(=O)=O)(OC)SC

---

atom  x (nm)   y (nm)   z (nm)
C1    0.1067   -0.1614  0.1656
C2    0.0675   -0.0193  0.1919
O3    0.0686   0.0320   0.3017
C4    0.0244   0.0647   0.0752
N5    0.0162   0.0144   -0.0412
C6    -0.0206  0.1017   -0.1472
C7    -0.1424  0.0565   -0.2220
O8    0.0459   0.1981   -0.1756
H9    0.1875   -0.1647  0.0927
H10   0.0228   -0.2155  0.1218
H11   0.1373   -0.2079  0.2587
H12   0.0015   0.1690   0.0980
H13   -0.1678  0.1298   -0.2979
H14   -0.2256  0.0426   -0.1532
H15   -0.1221  -0.0399  -0.2682

Bonds of each atom but hydrogen, with their lengths:
C1: C2 0.1497, H9 0.1089, H10 0.1090, H11 0.1085
C2: C1 0.1497, O3 0.1212, C4 0.1501
O3: C2 0.1212
C4: C2 0.1501, N5 0.1271, H12 0.1092
N5: C4 0.1271, C6 0.1422
C6: N5 0.1422, C7 0.1499, O8 0.1205
C7: C6 0.1499, H13 0.1085, H14 0.1089, H15 0.1088
O8: C6 0.1205

Double bonds: C2=O3, C4=N5, C6=O8

SMILES: CC(=O)/C=N/C(C)=O

---

atom  x (nm)   y (nm)   z (nm)
C1    -0.0022  0.1469   0.2579
C2    0.0134   0.0528   0.1636
C3    -0.0873  0.0344   0.0595
C4    -0.0840  -0.0589  -0.0366
C5    -0.1879  -0.0734  -0.1431
C6    -0.1291  -0.0524  -0.2825
C7    0.1347   -0.0367  0.1633
C8    0.2246   -0.0149  0.0441
O9    0.2574   -0.0995  -0.0351
O10   0.2676   0.1124   0.0362
H11   -0.0893  0.2108   0.2583
H12   0.0716   0.1620   0.3354
H13   -0.1712  0.1034   0.0627
H14   -0.0005  -0.1280  -0.0420
H15   -0.2689  -0.0026  -0.1251
H16   -0.2312  -0.1736  -0.1375
H17   -0.0900  0.0488   -0.2928
H18   -0.0470  -0.1217  -0.3006
H19   -0.2044  -0.0681  -0.3596
H20   0.1936   -0.0172  0.2529
H21   0.1061   -0.1416  0.1626
H22   0.3239   0.1170   -0.0421

Bonds of each atom but hydrogen, with their lengths:
C1: C2 0.1341, H11 0.1080, H12 0.1081
C2: C1 0.1341, C3 0.1460, C7 0.1507
C3: C2 0.1460, C4 0.1340, H13 0.1087
C4: C3 0.1340, C5 0.1495, H14 0.1085
C5: C4 0.1495, C6 0.1527, H15 0.1091, H16 0.1093
C6: C5 0.1527, H17 0.1090, H18 0.1090, H19 0.1089
C7: C2 0.1507, C8 0.1509, H20 0.1090, H21 0.1087
C8: C7 0.1509, O9 0.1204, O10 0.1346
O9: C8 0.1204
O10: C8 0.1346, H22 0.0965

Double bonds: C1=C2, C3=C4, C8=O9

SMILES: C=C(/C=C/CC)CC(=O)O

---

atom  x (nm)   y (nm)   z (nm)
C1    0.0853   0.0053   -0.1885
C2    0.0597   0.0049   -0.0407
C3    0.1016   0.0983   0.0453
C4    0.1826   0.2207   0.0120
C5    0.1121   0.3435   0.0502
N6    0.0555   0.4393   0.0814
C7    -0.0195  -0.1130  0.0063
C8    -0.1631  -0.1326  -0.0493
C9    -0.2011  -0.1933  0.0873
C10   -0.0795  -0.1201  0.1483
H11   0.1384   0.0932   -0.2237
H12   0.1432   -0.0828  -0.2167
H13   -0.0093  -0.0005  -0.2425
H14   0.0765   0.0875   0.1501
H15   0.2063   0.2268   -0.0939
H16   0.2774   0.2194   0.0661
H17   0.0376   -0.2042  -0.0133
H18   -0.1759  -0.1936  -0.1385
H19   -0.2112  -0.0360  -0.0640
H20   -0.2995  -0.1705  0.1275
H21   -0.1863  -0.3012  0.0876
H22   -0.0222  -0.1702  0.2259
H23   -0.1085  -0.0210  0.1830

Bonds of each atom but hydrogen, with their lengths:
C1: C2 0.1500, H11 0.1086, H12 0.1091, H13 0.1091
C2: C1 0.1500, C3 0.1337, C7 0.1496
C3: C2 0.1337, C4 0.1505, H14 0.1083
C4: C3 0.1505, C5 0.1467, H15 0.1087, H16 0.1092
C5: C4 0.1467, N6 0.1156
N6: C5 0.1156
C7: C2 0.1496, C8 0.1552, C10 0.1543, H17 0.1094
C8: C7 0.1552, C9 0.1542, H18 0.1088, H19 0.1089
C9: C8 0.1542, C10 0.1545, H20 0.1087, H21 0.1089
C10: C7 0.1543, C9 0.1545, H22 0.1087, H23 0.1089

Double bond: C2=C3
Triple bond: C5#N6

SMILES: C/C(=C\CC#N)C1CCC1

---

atom  x (nm)   y (nm)   z (nm)
C1    0.2733   -0.0622  0.2572
C2    0.2106   0.0317   0.1851
C3    0.1287   -0.0017  0.0704
C4    0.0650   0.0863   -0.0096
C5    0.0735   0.2343   0.0067
Cl6   -0.0573  0.2924   0.1156
C7    -0.0187  0.0385   -0.1234
O8    -0.0452  0.1130   -0.2160
P9    -0.0805  -0.1377  -0.1202
C10   -0.1954  -0.1252  -0.2616
C11   -0.1977  -0.1196  0.0209
H12   0.2655   -0.1668  0.2309
H13   0.3331   -0.0366  0.3433
H14   0.2189   0.1357   0.2140
H15   0.1190   -0.1075  0.0479
H16   0.0580   0.2834   -0.0887
H17   0.1672   0.2663   0.0509
H18   -0.1383  -0.1198  -0.3541
H19   -0.2586  -0.0368  -0.2545
H20   -0.2569  -0.2150  -0.2641
H21   -0.2635  -0.0336  0.0083
H22   -0.2580  -0.2101  0.0269
H23   -0.1426  -0.1090  0.1141

Bonds of each atom but hydrogen, with their lengths:
C1: C2 0.1340, H12 0.1081, H13 0.1079
C2: C1 0.1340, C3 0.1448, H14 0.1083
C3: C2 0.1448, C4 0.1349, H15 0.1086
C4: C3 0.1349, C5 0.1491, C7 0.1491
C5: C4 0.1491, Cl6 0.1798, H16 0.1084, H17 0.1084
Cl6: C5 0.1798
C7: C4 0.1491, O8 0.1218, P9 0.1868
O8: C7 0.1218
P9: C7 0.1868, C10 0.1826, C11 0.1843
C10: P9 0.1826, H18 0.1088, H19 0.1089, H20 0.1089
C11: P9 0.1843, H21 0.1090, H22 0.1089, H23 0.1088

Double bonds: C1=C2, C3=C4, C7=O8

SMILES: C=C/C=C(\CCl)C(=O)P(C)C

---

atom  x (nm)   y (nm)   z (nm)
C1    0.0448   0.0045   0.2222
C2    -0.0615  0.0136   0.1184
C3    -0.0501  0.0066   -0.0145
C4    0.0739   -0.0112  -0.0900
C5    0.0821   0.0532   -0.2268
C6    0.0674   -0.0949  -0.2162
N7    -0.1973  0.0331   0.1719
O8    -0.2920  0.0400   0.0948
O9    -0.2069  0.0413   0.2937
H10   0.0487   0.0953   0.2822
H11   0.1414   -0.0107  0.1749
H12   0.0255   -0.0783  0.2901
H13   -0.1416  0.0153   -0.0717
H14   0.1660   -0.0165  -0.0342
H15   0.1778   0.0932   -0.2563
H16   -0.0035  0.1105   -0.2588
H17   0.1532   -0.1564  -0.2382
H18   -0.0281  -0.1384  -0.2410

Bonds of each atom but hydrogen, with their lengths:
C1: C2 0.1489, H10 0.1089, H11 0.1086, H12 0.1088
C2: C1 0.1489, C3 0.1336, N7 0.1473
C3: C2 0.1336, C4 0.1463, H13 0.1083
C4: C3 0.1463, C5 0.1514, C6 0.1516, H14 0.1078
C5: C4 0.1514, C6 0.1492, H15 0.1078, H16 0.1079
C6: C4 0.1516, C5 0.1492, H17 0.1078, H18 0.1078
N7: C2 0.1473, O8 0.1223, O9 0.1225
O8: N7 0.1223
O9: N7 0.1225

Double bonds: C2=C3, N7=O8

SMILES: C/C(=C\C1CC1)[N+](=O)[O-]

---

atom  x (nm)   y (nm)   z (nm)
C1    -0.1157  0.1419   -0.3237
C2    -0.1143  0.0540   -0.2238
C3    -0.0041  0.0449   -0.1220
N4    -0.0591  0.0569   0.0127
C5    -0.1202  0.1783   0.0445
C6    -0.1185  0.2296   0.1681
N7    -0.0514  0.1623   0.2738
C8    -0.0072  0.2544   0.3769
C9    -0.1329  0.0553   0.3310
C10   0.0664   -0.0882  -0.1360
C11   0.1817   -0.0978  -0.2138
C12   0.2449   -0.2198  -0.2323
C13   0.1925   -0.3343  -0.1722
C14   0.2571   -0.4610  -0.1910
N15   0.3093   -0.5632  -0.2065
C16   0.0772   -0.3258  -0.0940
C17   0.0147   -0.2033  -0.0764
H18   -0.1956  0.1431   -0.3964
H19   -0.0365  0.2147   -0.3353
H20   -0.1944  -0.0183  -0.2122
H21   0.0687   0.1243   -0.1435
H22   0.0089   0.0332   0.0842
H23   -0.1745  0.2270   -0.0352
H24   -0.1713  0.3220   0.1902
H25   0.0579   0.3298   0.3331
H26   0.0489   0.2000   0.4527
H27   -0.0915  0.3052   0.4261
H28   -0.2222  0.0943   0.3817
H29   -0.1648  -0.0123  0.2521
H30   -0.0735  -0.0004  0.4034
H31   0.2221   -0.0089  -0.2603
H32   0.3344   -0.2269  -0.2924
H33   0.0374   -0.4151  -0.0478
H34   -0.0744  -0.1959  -0.0157

Bonds of each atom but hydrogen, with their lengths:
C1: C2 0.1331, H18 0.1080, H19 0.1082
C2: C1 0.1331, C3 0.1503, H20 0.1085
C3: C2 0.1503, N4 0.1460, C10 0.1513, H21 0.1098
N4: C3 0.1460, C5 0.1396, H22 0.1015
C5: N4 0.1396, C6 0.1338, H23 0.1080
C6: C5 0.1338, N7 0.1421, H24 0.1087
N7: C6 0.1421, C8 0.1451, C9 0.1462
C8: N7 0.1451, H25 0.1088, H26 0.1089, H27 0.1100
C9: N7 0.1462, H28 0.1098, H29 0.1087, H30 0.1090
C10: C3 0.1513, C11 0.1394, C17 0.1395
C11: C10 0.1394, C12 0.1386, H31 0.1082
C12: C11 0.1386, C13 0.1395, H32 0.1080
C13: C12 0.1395, C14 0.1435, C16 0.1396
C14: C13 0.1435, N15 0.1158
N15: C14 0.1158
C16: C13 0.1396, C17 0.1386, H33 0.1081
C17: C10 0.1395, C16 0.1386, H34 0.1081

Double bonds: C1=C2, C5=C6
Triple bond: C14#N15
Aromatic bonds: C10:C11, C10:C17, C11:C12, C12:C13, C13:C16, C16:C17

SMILES: C=C[C@@H](N/C=C\N(C)C)c1ccc(C#N)cc1